Reaction enthalpies from bond strengths, calculated (gas phase, 298.15 K, bond dissociation enthalpies in kJ/mol, from a machine-learned potential, ±2 kJ/mol)

FPCOC(F)(F)F + hydrogen ([H][H]) -> FC(F)(F)OCP + hydrogen fluoride (F); broken P-F in FPCOC(F)(F)F 483.7, H-H in hydrogen ([H][H]) 435.4; formed P-H in FC(F)(F)OCP 345.1, F-H in hydrogen fluoride (F) 570.3; ΔH 919.1 - 915.4 = 3.7 kJ/mol

CSCC(=N)OCCC(=O)O + hydrogen chloride (Cl) -> O=C(O)Cl + CCOC(=N)CSC; broken C-C in CSCC(=N)OCCC(=O)O 389.9, Cl-H in hydrogen chloride (Cl) 431.1; formed C-Cl in O=C(O)Cl 352.0, C-H in CCOC(=N)CSC 429.5; ΔH 821.0 - 781.5 = 39.5 kJ/mol

CCCCOP(=O)(O)O + hydrogen fluoride (F) -> CCF + CCOP(=O)(O)O; broken C-C in CCCCOP(=O)(O)O 376.9, F-H in hydrogen fluoride (F) 570.3; formed C-F in CCF 473.2, C-H in CCOP(=O)(O)O 431.3; ΔH 947.2 - 904.5 = 42.7 kJ/mol